Computed reaction thermochemistry (gas phase, 298.15 K, ±0.5 to 1 kcal/mol)

reaction	type	ΔH (kcal/mol)	Gibbs energy of reaction (kcal/mol)
Nc1cocc1CO + nitric acid, O[N+](=O)[O-] → Nc1c(CO)coc1[N+](=O)[O-] + water, O	nitration of the aromatic ring with nitric acid	-33.4	-31.6
Nc1cocc1CO → Nc1cocc1C=O + hydrogen, [H][H]	loss of hydrogen from the alcohol	16.3	7.4
CC(C)C1CCN(C(=O)O)C1 + methane, C → ethane, CC + CCC1CCN(C(=O)O)C1	exchange of groups with methane	4.3	3.1
CC(C)C1CCN(C(=O)O)C1 + methylamine, CN → CNC(=O)N1CCC(C(C)C)C1 + water, O	condensation of the acid with methylamine	-3.4	-2.5
CC(=O)c1cc(NS(=O)(=O)c2nnon2)c[nH]1 + nitric acid, O[N+](=O)[O-] → CC(=O)c1[nH]cc(NS(=O)(=O)c2nnon2)c1[N+](=O)[O-] + water, O	nitration of the aromatic ring with nitric acid	-25.6	-22.8
CC(=O)c1cc(NS(=O)(=O)c2nnon2)c[nH]1 + nitric acid, O[N+](=O)[O-] → CC(=O)c1cc(NS(=O)(=O)c2nnon2)c([N+](=O)[O-])[nH]1 + water, O	nitration of the aromatic ring with nitric acid	-28.8	-26.6
CSc1cnc(-c2ccccc2)cn1 + chlorine, ClCl → CSc1cnc(-c2ccccc2)c(Cl)n1 + hydrogen chloride, Cl	chlorination of the aromatic ring	-27.7	-27.0
CSc1cnc(-c2ccccc2)cn1 + nitric acid, O[N+](=O)[O-] → CSc1cnc(-c2ccccc2)c([N+](=O)[O-])n1 + water, O	nitration of the aromatic ring with nitric acid	-24.0	-22.6
CC(=O)Oc1cccc(CCC(C)C)c1 + chlorine, ClCl → CC(=O)Oc1cccc(CC(Cl)C(C)C)c1 + hydrogen chloride, Cl	chlorination of a saturated carbon	-31.8	-31.0
CC(=O)Oc1cccc(CCC(C)C)c1 + chlorine, ClCl → CC(=O)Oc1cccc(CCC(C)C)c1Cl + hydrogen chloride, Cl	chlorination of the aromatic ring	-28.7	-28.0
CC(C)CC(=O)C=CCCl + methane, C → propane, CCC + CCC(=O)C=CCCl	exchange of groups with methane	4.2	1.8
CC(C)CC(=O)C=CCCl + 1,3-butadiene, C=CC=C → CC(C)CC(=O)C1CC=CCC1CCl	Diels-Alder reaction with 1,3-butadiene	-40.8	-25.4
CC#CC1CC1C(F)(F)F + methane, C → propyne, C#CC + CC1CC1C(F)(F)F	exchange of groups with methane	5.1	5.0
CC#CC1CC1C(F)(F)F + hydrogen, [H][H] → CC=CC1CC1C(F)(F)F	hydrogenation of the C#C bond to C=C	-39.1	-29.4
CCNC(=O)c1cccc(C(N)=O)c1 + chlorine, ClCl → CCNC(=O)c1cc(C(N)=O)ccc1Cl + hydrogen chloride, Cl	chlorination of the aromatic ring	-27.1	-26.5
CCNC(=O)c1cccc(C(N)=O)c1 + nitric acid, O[N+](=O)[O-] → CCNC(=O)c1cccc(C(N)=O)c1[N+](=O)[O-] + water, O	nitration of the aromatic ring with nitric acid	-21.9	-20.1
c1n[nH]c2c1NCCC2 + chlorine, ClCl → ClC1CCNc2cn[nH]c21 + hydrogen chloride, Cl	chlorination of a saturated carbon	-31.1	-30.6
c1n[nH]c2c1NCCC2 + nitric acid, O[N+](=O)[O-] → O=[N+]([O-])c1n[nH]c2c1NCCC2 + water, O	nitration of the aromatic ring with nitric acid	-30.8	-29.3
Nc1cscc1Br + nitric acid, O[N+](=O)[O-] → Nc1c(Br)csc1[N+](=O)[O-] + water, O	nitration of the aromatic ring with nitric acid	-32.1	-30.6
Nc1cscc1Br + chlorine, ClCl → Nc1csc(Cl)c1Br + hydrogen chloride, Cl	chlorination of the aromatic ring	-24.8	-24.4
CN(C)c1cc2ccc(Br)cc2o1 + chlorine, ClCl → CN(C)c1oc2cc(Br)ccc2c1Cl + hydrogen chloride, Cl	chlorination of the aromatic ring	-23.6	-23.4
CN(C)c1cc2ccc(Br)cc2o1 + nitric acid, O[N+](=O)[O-] → CN(C)c1cc2c([N+](=O)[O-])cc(Br)cc2o1 + water, O	nitration of the aromatic ring with nitric acid	-30.9	-29.6
CC#CC=CC=CO + water, O → CC#CC=CCC(O)O	addition of water to the C=C bond	-11.1	0.1
CC#CC=CC=CO + bromine, BrBr → CC#CC=CC(Br)C(O)Br	addition of bromine to the C=C bond	-23.4	-11.5